Effects of one substituent (calculated, gas phase, 298.15 K, from a machine-learned potential, ±2 kJ/mol):

Bond dissociation enthalpy

substituent	molecule	product	bond dissociation enthalpy (kJ/mol)
cyclopropyl	C[Si](C)(C)C(O)CC1CC1	C[Si](C)C + O[CH]CC1CC1	342
vinyl	C=CCC(O)[Si](C)(C)C	C=CC[CH]O + C[Si](C)C	344
2-thienyl	C[Si](C)(C)C(O)Cc1cccs1	C[Si](C)C + O[CH]Cc1cccs1	347
4-pyridyl	C[Si](C)(C)C(O)Cc1ccncc1	C[Si](C)C + O[CH]Cc1ccncc1	349
2-hydroxyethyl	C[Si](C)(C)C(O)CCCO	C[Si](C)C + O[CH]CCCO	345
cyanomethyl	C[Si](C)(C)C(O)CCC#N	C[Si](C)C + N#CCC[CH]O	344
hydroxymethyl	C[Si](C)(C)C(O)CCO	C[Si](C)C + O[CH]CCO	337
nitro	C[Si](C)(C)C(O)C[N+](=O)[O-]	C[Si](C)C + O=[N+]([O-])C[CH]O	346
amino	C[Si](C)(C)C(O)CN	C[Si](C)C + NC[CH]O	339
hydroxy	C[Si](C)(C)C(O)CO	C[Si](C)C + O[CH]CO	342
phenoxy	C[Si](C)(C)C(O)COc1ccccc1	C[Si](C)C + O[CH]COc1ccccc1	349
carboxymethyl	C[Si](C)(C)C(O)CCC(=O)O	C[Si](C)C + O=C(O)CC[CH]O	333
aminomethyl	C[Si](C)(C)C(O)CCN	C[Si](C)C + NCC[CH]O	335
ethyl	CCCC(O)[Si](C)(C)C	CCC[CH]O + C[Si](C)C	342
4-methoxyphenyl	COc1ccc(CC(O)[Si](C)(C)C)cc1	COc1ccc(C[CH]O)cc1 + C[Si](C)C	346
isopropyl	CC(C)CC(O)[Si](C)(C)C	CC(C)C[CH]O + C[Si](C)C	341
difluoromethyl	C[Si](C)(C)C(O)CC(F)F	C[Si](C)C + O[CH]CC(F)F	341
formyl	C[Si](C)(C)C(O)CC=O	C[Si](C)C + O=CC[CH]O	345
fluoromethyl	C[Si](C)(C)C(O)CCF	C[Si](C)C + O[CH]CCF	339
methoxy	COCC(O)[Si](C)(C)C	COC[CH]O + C[Si](C)C	346

Deprotonation enthalpy

substituent	molecule	product	deprotonation enthalpy (kJ/mol)
formyl	CC(=O)CCCCCC=O	CC(=O)CCCC[CH-]C=O	1513
carbamoyl	CC(=O)CCCCCC(N)=O	CC(=O)CCCC[CH-]C(N)=O	1542
carboxy	CC(=O)CCCCCC(=O)O	CC(=O)CCCC[CH-]C(=O)O	1517
methoxycarbonyl	COC(=O)CCCCCC(C)=O	COC(=O)[CH-]CCCCC(C)=O	1534
methylsulfonyl	CC(=O)CCCCCS(C)(=O)=O	CC(=O)CCCC[CH-]S(C)(=O)=O	1517
cyano	CC(=O)CCCCCC#N	CC(=O)CCCC[CH-]C#N	1552
nitro	CC(=O)CCCCC[N+](=O)[O-]	CC(=O)CCCC[CH-][N+](=O)[O-]	1474

Hydrogenation of the C=C bond with [H][H]

substituent	molecule	product	reaction enthalpy (kJ/mol)
tert-butyl	CC(=O)NC1C=C1C(C)(C)C	CC(=O)NC1CC1C(C)(C)C	-195
H	CC(=O)NC1C=C1	CC(=O)NC1CC1	-216
4-(trifluoromethyl)phenyl	CC(=O)NC1C=C1c1ccc(C(F)(F)F)cc1	CC(=O)NC1CC1c1ccc(C(F)(F)F)cc1	-194
benzyl	CC(=O)NC1C=C1Cc1ccccc1	CC(=O)NC1CC1Cc1ccccc1	-197
silyl	CC(=O)NC1C=C1[SiH3]	CC(=O)NC1CC1[SiH3]	-196
cyclobutyl	CC(=O)NC1C=C1C1CCC1	CC(=O)NC1CC1C1CCC1	-198